# Calculated enthalpies of isomers (gas phase, 298.15 K)

## C16H23NOS (±0.3 kcal/mol)

isomer,ΔH relative to the lowest isomer listed (kcal/mol)
C[C@@H]1[C@@H](CSc2cccc(N(C)C)c2)CO[C@@H]2C[C@@H]12,32.7
C[C@@H]1[C@@H](CSc2cccc(N(C)C)c2)CO[C@H]2C[C@H]12,33.7
C[C@@H]1[C@@H](CSc2cccc(N(C)C)c2)CO[C@@H]2C[C@H]12,0.0
C[C@@H]1[C@@H](CSc2cccc(N(C)C)c2)CO[C@H]2C[C@@H]12,1.9

## C8H17P (±0.19 kcal/mol)

isomer,ΔH relative to the lowest isomer listed (kcal/mol)
C/C(=C/P(C)C)C(C)C,0.1
C/C(=C\P(C)C)C(C)C,0.0

## C12H23N3O (±0.7 kcal/mol)

isomer,ΔH relative to the lowest isomer listed (kcal/mol)
CN[C@@H]1CC[C@@H]1CN[C@@H]1C[C@H]2OC[C@H]2CN1,63.5
CN(C)[C@@H]1CNCC[C@]2(C=O)CNCC[C@@H]12,34.5
C[C@@H]1CNCCC[C@H]2C[C@@H](C(N)=O)NC[C@@H]21,0.4
C1C[C@@H]2OCC[C@@H]3CNCC[C@@]32CNCN1,28.7
NC[C@@H]1C[C@@H](NC(=O)C2CCC2)CCCN1,16.7
NC(=O)[C@@H]1C[C@@H](CCC[C@@H]2CCNC2)CN1,0.0
CCN1CNCC[C@@H]1C(=O)NC1CCCC1,4.0
C1C[C@@H]2CCN[C@H]3CCOCC[C@@]23NCN1,27.5

## C7H7ClO3S (±0.5 kcal/mol)

isomer,ΔH relative to the lowest isomer listed (kcal/mol)
C=Cc1cc(Cl)oc1S(C)(=O)=O,46.0
COC(=O)c1c(OC)csc1Cl,23.8
O=S(=O)(O)Cc1ccc(Cl)cc1,0.0
O=S(=O)(OCCl)c1ccccc1,14.6
COC(=O)c1cc(Cl)oc1SC,19.5

## C7H8ClN (±0.4 kcal/mol)

isomer,ΔH relative to the lowest isomer listed (kcal/mol)
N#CC[C@@H]1C[C@H]1/C=C\Cl,39.7
CCc1cccc(Cl)n1,0.0

## C12H23NO3S2 (±0.3 kcal/mol)

isomer,ΔH relative to the lowest isomer listed (kcal/mol)
CC(C)(C)[C@@H]1CC[C@@H]2SCO[C@H](S(N)(=O)=O)[C@H]2C1,4.2
CC(C)(C)[C@@H]1CC[C@@H]2SCO[C@H](S(N)(=O)=O)[C@@H]2C1,1.3
CC(C)(C)[C@@H]1CC[C@@H]2SCO[C@@H](S(N)(=O)=O)[C@@H]2C1,4.4
CC(C)(C)[C@@H]1CC[C@H]2SCO[C@@H](S(N)(=O)=O)[C@@H]2C1,0.0

## C14H17N (±0.7 kcal/mol)

isomer,ΔH relative to the lowest isomer listed (kcal/mol)
NC[C@H]1C=C[C@@H](Cc2ccccc2)C=C1,0.4
Cc1ccc([C@H]2C=C[C@H](CN)C=C2)cc1,0.0
C=CC[C@@H]1CCC=C[C@H]1c1ccncc1,5.3
CC(C)[C@H]1C=C[C@@H](c2ccncc2)C=C1,1.9

## C4H6F3NOS (±0.2 kcal/mol)

isomer,ΔH relative to the lowest isomer listed (kcal/mol)
CSC/N=C\OC(F)(F)F,0.2
CSC/N=C/OC(F)(F)F,0.0